## Bond strengths of CCc1ccc(S)s1 (computed, isolated molecules, 298.15 K, machine-learned potential, ±1.9 kJ/mol)

bond	radicals formed	bond dissociation enthalpy (kJ/mol)
C-C	methyl radical, [CH3] + [CH2]c1ccc(S)s1	312
C-C	ethyl radical, [CH2]C + Sc1cc[c]s1	446
C-S	CCc1cc[c]s1 + sulfanyl radical, [SH]	385
C-H	[CH2]Cc1ccc(S)s1 + hydrogen atom, [H]	425
C-H	C[CH]c1ccc(S)s1 + hydrogen atom, [H]	350
C-H	CCc1[c]cc(S)s1 + hydrogen atom, [H]	482
C-H	CCc1c[c]c(S)s1 + hydrogen atom, [H]	485
S-H	CCc1ccc([S])s1 + hydrogen atom, [H]	308